Tautomers (computed, isolated molecules, 298.15 K, ±0.02 eV):

tautomer A,tautomer B,ΔH (A to B) (eV),ΔG (A to B) (eV)
CC=c1ccc2c(c1)N=C(C1CC1)N=2,C=Cc1ccc2nc(C3CC3)[nH]c2c1,-0.863,-0.850
C=Cc1ccc2[nH]c(C3CC3)nc2c1,C=Cc1ccc2nc(C3CC3)[nH]c2c1,-0.066,-0.068
C=Cc1ccc2[nH]c(C=C)nc2c1,C=Cc1ccc2nc(C=C)[nH]c2c1,0.000,-0.006
C=Cc1ccc2c(c1)=NC(=CC)N=2,C=Cc1ccc2nc(C=C)[nH]c2c1,-0.885,-0.894
C=CC1=Nc2cc(=CC)ccc2=N1,C=Cc1ccc2nc(C=C)[nH]c2c1,-0.837,-0.845
CC=c1ccc2c(c1)N=C(CN)N=2,C=Cc1ccc2nc(CN)[nH]c2c1,-0.942,-0.907
C=Cc1ccc2[nH]c(CN)nc2c1,C=Cc1ccc2nc(CN)[nH]c2c1,-0.004,-0.005
CC=c1ccc2c(c1)N=C(F)N=2,C=Cc1ccc2nc(F)[nH]c2c1,-0.718,-0.711
C=Cc1ccc2[nH]c(F)nc2c1,C=Cc1ccc2nc(F)[nH]c2c1,-0.004,-0.003